Geometry, computed (gas phase, Å, at the energy minimum)

O=C(O)CN(CCO)C(=O)O, C5H9NO5:

Rotational constants (GHz): 1.334, 1.011, 0.733

20
O=C(O)CN(CCO)C(=O)O C5H9NO5
H -1.78 3.32 -0.35
H 1.86 1.00 0.55
H 1.26 -1.98 0.24
C -0.36 0.61 -1.21
C -1.19 -1.36 -0.21
H -1.75 -2.92 0.61
O -1.45 2.68 -0.99
C -0.93 1.66 -0.29
H 0.56 0.99 -1.64
N -0.09 -0.64 -0.55
H -1.07 0.46 -2.03
O -0.92 1.63 0.91
O 1.05 -0.09 2.11
H 0.24 0.41 1.95
C 1.27 -0.97 -0.14
H 2.82 -0.34 1.17
C 1.80 -0.03 0.93
H 1.91 -0.93 -1.02
O -2.33 -1.01 -0.45
O -0.90 -2.52 0.41

N#Cc1cccc(N(c2ccncn2)[C@@H](O)C=O)c1C(F)(F)F, C14H9F3N4O2:

Rotational constants (GHz): 0.420, 0.198, 0.191

32
N#Cc1cccc(N(c2ccncn2)[C@@H](O)C=O)c1C(F)(F)F C14H9F3N4O2
H 2.02 2.06 3.67
H -1.24 1.96 0.89
C 0.56 0.96 -1.90
C 3.11 -0.17 3.02
N -1.35 -0.37 -2.39
H 1.29 1.34 -1.21
C 1.24 -0.30 1.36
C 1.93 0.35 2.39
O -2.91 0.05 0.29
C -2.36 -2.03 -0.75
H -3.67 -0.30 -0.20
F 2.74 -2.13 1.39
H -1.73 -1.38 1.15
F 0.69 -2.56 0.98
O -3.53 -2.18 -1.00
N 4.07 -0.49 3.59
F 1.91 -1.57 -0.50
C -0.47 0.10 -1.51
C -1.19 0.00 -3.66
C 0.61 1.27 -3.25
H -1.92 -0.39 -4.37
N -0.64 -0.34 -0.21
C -0.35 1.53 1.32
C 0.10 0.31 0.83
N -0.26 0.81 -4.15
H -1.58 -2.74 -1.08
C 1.47 1.58 2.87
C -1.91 -0.91 0.18
C 1.66 -1.65 0.81
H 1.39 1.93 -3.62
C 0.34 2.16 2.34
H -0.01 3.11 2.72